Geometry, computed (gas phase, Å, at the energy minimum)

25
C9H13N2P
C -1.2496 0.7527 -2.8087
H -0.9861 1.7069 -3.2617
H 2.1206 -1.6005 3.5876
H 2.4248 -0.7112 2.0783
H -0.8752 -0.8512 -4.2744
C -0.3105 -1.4395 -2.2274
H -1.4902 2.5754 -0.4520
C 1.7058 -1.3279 2.6176
H 0.6091 -2.0197 -2.2449
H -1.1457 -2.1442 -2.2268
C -0.4095 -0.5651 -1.0100
C 0.7233 1.1506 3.5394
H 1.5191 -2.2359 2.0497
H 0.5671 -0.0669 -3.6409
C -1.0914 1.5789 -0.3025
H 1.5081 1.5746 2.9134
H -0.1047 1.8530 3.5913
C -0.4288 -0.4250 -3.3792
N -0.0661 -0.9162 0.2209
C -0.9375 0.6820 -1.3404
H -2.3187 0.5967 -2.9715
N -0.7433 1.2599 0.9518
P 0.1175 -0.4507 2.8868
C -0.2476 0.0350 1.1578
H 1.1094 0.9884 4.5457

Structure: CP(C)c1ncc2c(n1)CCC2

49
C16H26N5OP
C 0.8390 4.3286 -1.4843
C 0.0246 2.1126 -1.4686
N 1.0475 4.2115 -0.1453
H 0.9713 4.5988 3.8781
C 0.5363 -1.7390 1.7324
H 1.0203 -2.2590 -1.1314
N -0.4676 1.1758 -2.3453
H 0.7694 -4.8740 -0.9517
P 1.1028 2.8597 2.2204
C 0.4380 -4.1166 -0.2396
C 1.5519 -3.9181 0.7886
C 0.9230 4.5898 2.7893
N -0.0854 3.1054 -3.5174
C -0.8714 -1.8690 1.1460
H 1.9076 -4.8940 1.1262
H -2.4865 -3.4607 -0.4704
C 0.1028 -2.8413 -1.0163
H -0.4720 0.1469 -0.1771
N 0.2078 1.9731 -0.1775
C -0.5006 2.1580 2.7799
H 2.0811 -2.9452 2.6171
H 2.3960 -3.4421 0.2807
H 0.4754 -1.1888 2.6733
H 1.1068 5.2727 -1.9388
H -2.5171 -2.3344 -1.8363
C -2.3660 -2.4170 -0.7626
N -0.7794 -0.5520 -0.8449
C 0.7238 3.0759 0.4417
C 0.3129 3.2841 -2.1927
C -0.9686 -1.9346 -0.3825
C -0.7646 -0.1831 -2.1379
H 0.4888 -3.6708 2.6387
O -0.9932 -0.8865 -3.1080
C -0.3667 1.6753 -3.7164
H -3.1248 -1.8263 -0.2488
H -1.3020 1.5188 -4.2468
H 0.4338 1.1565 -4.2518
H 0.4965 3.5245 -4.2232
H 1.7448 5.1840 2.3982
H -1.4999 -1.0329 1.4656
H -0.2297 -3.0825 -2.0249
H -0.4887 2.0964 3.8679
H -1.3410 -2.7655 1.5561
H -1.3484 2.7656 2.4632
C 1.1811 -3.0942 2.0171
H -0.4546 -4.5273 0.2411
H 1.1749 -1.1407 1.0754
H -0.0172 5.0311 2.4606
H -0.6131 1.1510 2.3832

Structure: CP(C)c1ncc2c(n1)N(C(=O)NC1(C)CCCCCC1)CN2

34
C13H15N4OP
C 2.8323 0.0712 1.3716
H -1.5980 -0.6083 2.6078
C -3.5978 1.0246 0.6816
H 0.7440 -0.7239 -3.4478
H -4.4708 1.0098 1.3202
H 2.5021 1.0827 1.1676
H 0.2249 -1.2314 -1.8387
C 2.4096 -2.2434 1.7947
H -0.9902 -0.8825 -3.0842
C -0.0204 -0.5884 -2.6833
H 0.7475 0.8554 0.2102
H -3.0928 0.0688 2.9767
H -1.7001 1.4835 -3.8962
C -0.7697 1.9678 -3.6082
H -0.9745 3.0134 -3.3897
C -1.4838 1.1037 -1.0174
H 5.6693 -1.3858 1.9481
C -2.3697 0.5699 1.1751
H 1.7143 -3.0636 1.8996
H 4.1974 -3.3677 2.2096
C -1.2869 0.6223 0.2850
N -2.2214 0.1804 2.4858
H -4.6358 1.8696 -0.9848
P -0.0290 1.1704 -2.1458
C 3.7735 -2.4046 1.9672
C 1.9201 -0.9785 1.4782
N -2.6604 1.5501 -1.4641
H -0.0470 1.9152 -4.4223
C -3.6881 1.5064 -0.6085
C 4.5984 -1.2935 1.8232
N 4.1486 -0.0704 1.5363
C 0.4452 -0.8311 1.2935
N 0.0377 0.3053 0.6741
O -0.3285 -1.6972 1.6851

Structure: CP(C)c1nccc(N)c1NC(=O)c1cccnc1

21
C6H10N3OP
H 0.9427 -0.9773 2.8831
H 0.3461 3.7919 0.0811
O 0.3025 -2.8576 2.8995
C 0.2903 0.0893 -0.6134
H -0.7451 3.1525 -2.5477
P 0.6973 1.7781 -1.1956
H -0.3323 -3.4349 0.5362
H 1.0054 -3.4866 3.0791
C -0.1462 -2.4285 0.2009
C -0.7777 2.1106 -2.2300
C -0.5098 -1.9837 -1.0549
C 0.4716 -1.4828 1.0173
H -0.7475 1.4749 -3.1109
H -1.7058 1.9244 -1.6907
H -0.7283 2.5047 0.6733
C 0.2759 2.7298 0.3145
N 0.6832 -0.2290 0.6265
N -0.2972 -0.7349 -1.4865
N 0.9759 -1.7857 2.2757
H 0.9950 2.4978 1.0959
H -0.9964 -2.6529 -1.7533

Structure: CP(C)c1nccc(NO)n1

35
C16H13F3NOP
H 3.3715 -3.4057 1.5884
H 3.7573 -2.7813 -0.0381
H 0.6293 -0.7743 -4.6370
C -0.9928 0.6210 0.6815
H 2.6120 -4.1136 0.1574
C 0.3169 -0.5878 -1.2538
C -2.2144 1.2965 4.1247
F -0.0838 1.5786 -4.7206
C -0.3986 0.0795 -0.2242
C -1.6691 1.2397 1.7737
C 0.7761 -0.9687 -3.5881
C -3.0828 2.9904 2.6471
F -2.0447 2.0517 -3.9764
H 2.9030 -0.6798 2.3236
H 2.2261 -2.5049 -3.9220
C 0.0903 -0.2855 -2.5985
O -0.8434 0.7038 -2.8152
C -1.1428 1.0970 -4.0724
H 1.8602 0.3459 1.3348
C 1.6779 -1.9420 -3.1780
P 1.5814 -2.0189 0.8079
N 1.9356 -2.2458 -1.9056
H -0.9751 -0.2024 3.2023
C 1.2752 -1.5787 -0.9539
F -1.6482 0.1092 -4.8085
H -2.5139 2.8102 0.5807
H -3.4801 2.9116 4.7553
H -2.1302 0.8704 5.1141
H -3.6726 3.8815 2.4875
C -1.5633 0.6928 3.0581
C -2.9739 2.4447 3.9225
C 2.9726 -3.1868 0.5976
C -2.4349 2.3937 1.5746
C 2.5212 -0.5182 1.3156
H 3.3579 -0.3239 0.6447

Structure: CP(C)c1nccc(OC(F)(F)F)c1C#Cc1ccccc1

36
C15H14N5OP
C -1.6131 3.4717 -1.2379
H -4.6915 2.0877 -1.7589
H 2.5130 -2.4463 -2.1624
C 1.4794 -1.7833 -0.4030
C 1.2599 -1.5762 3.3906
H 0.2045 2.3754 -0.8802
N 2.5530 -0.0892 0.8993
C -1.4869 1.0755 -1.1523
P 0.2104 -1.0033 1.9958
C -1.4630 -1.1643 -1.0690
H -1.5357 -3.1752 -1.0086
C -0.8584 2.3380 -1.0731
C 2.5247 -1.7694 -1.3193
H -0.4716 0.8680 3.3438
C -3.6322 2.1841 -1.5694
H 4.3894 -0.8162 -1.8242
C 1.5344 -0.9359 0.7084
H -0.4179 1.3154 1.6364
C -3.0061 3.3995 -1.4884
C 3.5648 -0.8737 -1.1293
C 0.1057 0.7750 2.4238
H 1.5499 -2.6133 3.2291
N -2.8152 -1.2775 -1.3168
H 2.1525 -0.9579 3.4841
O 0.6569 -3.9854 -0.5707
H -1.1397 4.4415 -1.1760
C -2.8708 1.0069 -1.3986
C 0.4018 -2.7995 -0.6121
H 0.6794 -1.5229 4.3112
N -0.7682 -0.0624 -0.9873
N -3.5027 -0.2008 -1.4796
C 3.5294 -0.0528 -0.0093
H 4.3244 0.6582 0.1765
N -0.8872 -2.4061 -0.9206
H 1.0970 1.2029 2.5629
H -3.5703 4.3118 -1.6151

Structure: CP(C)c1ncccc1C(=O)Nc1nnc2ccccc2n1